# Conformers (computed, gas phase, atoms numbered as in the SMILES, hydrogens last, ±0.1 kcal/mol)

## CN(C)CN(C)/C=C\[C@H]1CO1

conformer	shape	relative energy (kcal/mol)
1	C1-N2-C4-N5 -66°; N2-C4-N5-C6 -64°; C4-N5-C7-C8 -162°; C7-C8-C9-C10 -169°	0.00
2	C1-N2-C4-N5 -171°; N2-C4-N5-C6 64°; C4-N5-C7-C8 -175°; C7-C8-C9-C10 -174°	0.35
3	C1-N2-C4-N5 -65°; N2-C4-N5-C6 116°; C4-N5-C7-C8 22°; C7-C8-C9-C10 -167°	0.44
4	C1-N2-C4-N5 -69°; N2-C4-N5-C6 -52°; C4-N5-C7-C8 42°; C7-C8-C9-C10 -173°	1.38

## CN(C)CN(C)/C=C/C=O

conformer	shape	relative energy (kcal/mol)
1	C1-N2-C4-N5 -66°; N2-C4-N5-C6 -62°; C4-N5-C7-C8 -170°; C7-C8-C9-O10 -179°	0.00
2	C1-N2-C4-N5 65°; N2-C4-N5-C6 -84°; C4-N5-C7-C8 -174°; C7-C8-C9-O10 -180°	0.78
3	C1-N2-C4-N5 -67°; N2-C4-N5-C6 -63°; C4-N5-C7-C8 -172°; C7-C8-C9-O10 0°	0.94
4	C1-N2-C4-N5 -168°; N2-C4-N5-C6 65°; C4-N5-C7-C8 -1°; C7-C8-C9-O10 -180°	1.84